**Computed conformers of (4-methoxyphenyl)cyclobutane (COc1ccc(C2CCC2)cc1) (gas phase, atoms numbered as in the SMILES, hydrogens last, ±0.4 kJ/mol)**

| conformer | shape | ΔE (kJ/mol) |
| --- | --- | --- |
| 1 | C1-O2-C3-C4 0°; C5-C6-C7-C8 126° | 0.00 |
| 2 | C1-O2-C3-C4 0°; C5-C6-C7-C8 30° | 1.31 |
| 3 | C1-O2-C3-C4 -1°; C5-C6-C7-C8 16° | 6.95 |
| 4 | C1-O2-C3-C4 0°; C5-C6-C7-C8 165° | 7.26 |